Bonds broken and formed, calculated (isolated molecules, 298.15 K, bond dissociation enthalpies in kcal/mol, ±0.6 kcal/mol):

C#CCN1CC1c1ccc(C(F)(F)F)cc1 + hydrogen, [H][H] → FC(F)(F)c1ccc(C2CN2)cc1 + propyne, C#CC: ΔH -14.1 kcal/mol
  broken: N-C in C#CCN1CC1c1ccc(C(F)(F)F)cc1 68.5, H-H in hydrogen, [H][H] 104.1
  formed: N-H in FC(F)(F)c1ccc(C2CN2)cc1 95.2, C-H in propyne, C#CC 91.5